**Calculated geometry and vibrations (gas phase, Å, at the energy minimum)**

**CN(C)CN(C=O)CC(C)(C)C, C9H20N2O**

32
CN(C)CN(C=O)CC(C)(C)C C9H20N2O
H 0.135 0.753 1.096
C 3.414 0.338 -0.554
H -0.438 0.473 -2.881
N -0.238 0.221 -0.859
C -1.478 -0.689 1.147
H -3.403 -0.164 0.292
H -0.962 -0.000 3.143
H 2.286 1.813 -2.493
C 1.141 -0.163 -1.038
H 1.353 -1.058 -0.456
C -1.853 -0.231 2.555
N 2.063 0.868 -0.600
H 3.778 0.024 -1.545
H -2.407 -1.013 3.074
C -0.729 0.478 0.489
C -0.591 -1.928 1.239
H -1.397 1.338 0.429
H -2.509 -1.351 -0.647
H 3.451 -0.521 0.114
H 4.089 1.100 -0.171
H -0.358 -2.319 0.248
H -3.282 -1.837 0.865
C -0.964 0.640 -1.929
H 2.681 2.799 -1.071
H 1.278 -0.411 -2.103
C -2.744 -1.029 0.367
H -1.104 -2.716 1.791
C 2.002 2.041 -1.454
O -2.072 1.136 -1.876
H 0.995 2.454 -1.453
H -2.479 0.661 2.522
H 0.345 -1.709 1.757

Vibrational wavenumbers, cm⁻¹: 48, 54, 62, 106, 122, 189, 233, 238, 249, 250, 282, 291, 309, 316, 343, 355, 374, 394, 405, 416, 443, 483, 568, 727, 761, 870, 889, 926, 949, 955, 960, 972, 1028, 1038, 1053, 1057, 1072, 1074, 1123, 1181, 1182, 1233, 1252, 1290, 1298, 1305, 1313, 1350, 1390, 1401, 1405, 1426, 1430, 1433, 1443, 1463, 1475, 1482, 1484, 1490, 1494, 1495, 1500, 1509, 1511, 1514, 1515, 1520, 1526, 1750, 2941, 2942, 2947, 2981, 3020, 3025, 3032, 3049, 3078, 3088, 3093, 3096, 3099, 3103, 3105, 3106, 3109, 3122, 3127, 3134
Zero-point energy: 7.888 eV
Entropy at 298.15 K (vibrations below 60 cm^-1 counted as 60): 493.8 J/(mol K)
Rotational constants (GHz): 1.276, 0.608, 0.483

**N#CC/C(O)=C\C(=O)Cc1ccccc1, C12H11NO2**

26
N#CC/C(O)=C\C(=O)Cc1ccccc1 C12H11NO2
O -1.495 1.326 2.827
C 0.626 3.028 3.643
H -1.088 0.740 0.333
C 0.849 -1.763 -1.317
C -1.037 -0.624 -2.274
H 1.883 0.795 -1.831
H -1.502 -3.980 -2.340
H -2.201 1.103 2.213
C 0.220 -0.569 -1.675
C 1.068 0.963 0.111
C -1.023 -3.030 -2.154
H 0.290 1.566 -1.782
H -1.530 0.296 -2.561
O 2.180 1.086 0.594
C 0.232 -2.985 -1.555
C 0.893 0.748 -1.383
C -1.656 -1.847 -2.514
H 0.806 0.974 3.951
H 0.731 -3.902 -1.274
C 0.806 1.674 3.114
H 1.754 1.604 2.590
N 0.496 4.100 4.053
H 1.825 -1.730 -0.849
H -2.629 -1.873 -2.984
C -0.187 0.991 0.882
C -0.310 1.307 2.182

Vibrational wavenumbers, cm⁻¹: 17, 23, 31, 38, 80, 149, 170, 186, 220, 316, 346, 355, 388, 410, 411, 463, 474, 494, 530, 618, 631, 660, 703, 720, 773, 830, 847, 862, 875, 930, 944, 952, 964, 976, 990, 1008, 1019, 1050, 1094, 1127, 1174, 1198, 1201, 1221, 1226, 1238, 1304, 1328, 1330, 1345, 1365, 1461, 1473, 1474, 1489, 1533, 1632, 1652, 1677, 1745, 2304, 3051, 3069, 3120, 3144, 3155, 3170, 3173, 3188, 3198, 3209, 3811
Zero-point energy: 5.538 eV
Entropy at 298.15 K (vibrations below 60 cm^-1 counted as 60): 496.9 J/(mol K)
Rotational constants (GHz): 1.405, 0.274, 0.256

**NS(=O)(=O)c1snnc1/N=N/c1cnncn1, C5H4N8O2S2**

21
NS(=O)(=O)c1snnc1/N=N/c1cnncn1 C5H4N8O2S2
O -2.259 -2.849 -1.829
N -1.223 -0.675 -2.229
N 0.324 0.248 0.157
H -0.011 4.545 -0.530
O -2.343 -1.069 -0.083
H 1.019 1.198 2.686
C 0.223 3.756 0.169
N 0.578 4.149 1.387
S 0.124 -4.086 -0.538
C -0.209 -2.441 -0.400
N 1.472 -3.996 0.457
N 1.666 -2.804 0.897
C 0.792 1.938 1.934
H -0.854 -1.072 -3.079
S -1.676 -1.756 -1.128
H -0.713 0.109 -1.840
N 0.863 3.211 2.294
N 0.913 -0.583 0.885
C 0.431 1.585 0.629
N 0.126 2.495 -0.271
C 0.757 -1.902 0.434

Vibrational wavenumbers, cm⁻¹: 29, 43, 61, 84, 114, 132, 165, 192, 238, 249, 278, 316, 358, 376, 403, 421, 482, 506, 527, 560, 568, 582, 600, 630, 646, 675, 723, 761, 807, 855, 911, 916, 940, 987, 1004, 1044, 1067, 1094, 1108, 1142, 1212, 1240, 1287, 1312, 1323, 1347, 1437, 1465, 1467, 1536, 1572, 1587, 1602, 3217, 3228, 3505, 3650
Zero-point energy: 3.383 eV
Entropy at 298.15 K (vibrations below 60 cm^-1 counted as 60): 508.8 J/(mol K)
Rotational constants (GHz): 0.803, 0.243, 0.198